# Acidities, computed (isolated molecules, 298.15 K, from a machine-learned potential, ±0.5 kcal/mol)

## CS(=O)(=O)C1CCC=C1C#N

ion formed,atom,deprotonation enthalpy (kcal/mol)
CS(=O)(=O)[C-]1CCC=C1C#N,C,353.9
[CH2-]S(=O)(=O)C1CCC=C1C#N,C,358.8

## CC(C)CC(=O)OCCN

ion formed,atom,deprotonation enthalpy (kcal/mol)
CC(C)[CH-]C(=O)OCCN,C,366.2
CC(C)CC(=O)OCC[NH-],N,390.4